# Bond lengths and angles of NC(=O)C(=O)C1CCOCC1 (calculated, isolated molecules, atoms numbered as in the SMILES, hydrogens last)

| bond | length (Å) |
| --- | --- |
| N1-C2 | 1.345 |
| C2=O3 | 1.216 |
| C2-C4 | 1.541 |
| C4=O5 | 1.212 |
| C4-C6 | 1.501 |
| C6-C7 | 1.538 |
| C7-C8 | 1.519 |
| C8-O9 | 1.414 |
| O9-C10 | 1.416 |
| C10-C11 | 1.519 |
| C11-C6 | 1.522 |

| angle | value (degrees) |
| --- | --- |
| N1-C2-O3 | 125.7 |
| N1-C2-C4 | 112.7 |
| O3-C2-C4 | 121.6 |
| C2-C4-O5 | 119.2 |
| C2-C4-C6 | 116.3 |
| O5-C4-C6 | 124.5 |
| C4-C6-C7 | 109.6 |
| C4-C6-C11 | 112.3 |
| C7-C6-C11 | 109.5 |
| C6-C7-C8 | 109.1 |
| C7-C8-O9 | 111.8 |
| C8-O9-C10 | 111.2 |
| O9-C10-C11 | 111.7 |
| C10-C11-C6 | 109.7 |